## Conformers of CC(=O)N[C@H]1CCC[C@@H](/C=N\c2cccc(CCO)n2)C1 (computed, gas phase, atoms numbered as in the SMILES, hydrogens last, from a machine-learned potential, ±0.004 eV)

conformer: shape | relative energy (eV)
1: C1-C2-N4-C5 176°; C2-N4-C5-C6 151°; C8-C9-C10-N11 -139°; C10-N11-C12-C13 141°; C15-C16-C17-C18 114°; N4 on C5 equatorial; C10 on C9 equatorial; hydrogen bond O19-H···O3 1.91 Å | 0.000
2: C1-C2-N4-C5 180°; C2-N4-C5-C6 159°; C8-C9-C10-N11 25°; C10-N11-C12-C13 94°; C15-C16-C17-C18 146°; N4 on C5 equatorial; C10 on C9 equatorial; hydrogen bond O19-H···N20 2.02 Å | 0.314
3: C1-C2-N4-C5 -180°; C2-N4-C5-C6 82°; C8-C9-C10-N11 -167°; C10-N11-C12-C13 -127°; C15-C16-C17-C18 -111°; N4 on C5 equatorial; C10 on C9 equatorial | 0.348
4: C1-C2-N4-C5 -175°; C2-N4-C5-C6 -59°; C8-C9-C10-N11 39°; C10-N11-C12-C13 -136°; C15-C16-C17-C18 -127°; hydrogen bond O19-H···O3 1.93 Å | 0.445